# Acidities (calculated, isolated molecules, 298.15 K, ±0.5 kcal/mol)

## COCNC(=O)OCCc1ccccc1

| ion formed | atom | deprotonation enthalpy (kcal/mol) |
| --- | --- | --- |
| COC[N-]C(=O)OCCc1ccccc1 | N | 354.4 |

## CC(C)c1cc(C(C)C)[nH]n1

| ion formed | atom | deprotonation enthalpy (kcal/mol) |
| --- | --- | --- |
| CC(C)c1cc(C(C)C)[n-]n1 | N | 353.1 |

## CN(C)c1cc(S(C)(=O)=O)cc(Cl)n1

| ion formed | atom | deprotonation enthalpy (kcal/mol) |
| --- | --- | --- |
| [CH2-]S(=O)(=O)c1cc(Cl)nc(N(C)C)c1 | C | 355.8 |

## COP(=O)(CNC(C)=O)OC

| ion formed | atom | deprotonation enthalpy (kcal/mol) |
| --- | --- | --- |
| COP(=O)(C[N-]C(C)=O)OC | N | 350.5 |
| [CH2-]C(=O)NCP(=O)(OC)OC | C | 368.2 |

## C=C(C)CCCC=O

| ion formed | atom | deprotonation enthalpy (kcal/mol) |
| --- | --- | --- |
| C=C(C)CC[CH-]C=O | C | 361.8 |